# Conformers of CC(=O)NN1CC[C@H](C=O)C1 (computed, isolated molecules, atoms numbered as in the SMILES, hydrogens last, ±0.4 kJ/mol)

conformer: shape | energy above the lowest (kJ/mol)
1: C1-C2-N4-N5 -14°; C2-N4-N5-C6 139°; C7-C8-C9-O10 -131° | 0.00
2: C1-C2-N4-N5 -178°; C2-N4-N5-C6 -62°; C7-C8-C9-O10 -129° | 0.05
3: C1-C2-N4-N5 -177°; C2-N4-N5-C6 -65°; C7-C8-C9-O10 -122° | 0.94
4: C1-C2-N4-N5 2°; C2-N4-N5-C6 120°; C7-C8-C9-O10 118° | 2.39
5: C1-C2-N4-N5 -10°; C2-N4-N5-C6 -113°; C7-C8-C9-O10 -16° | 5.20